Computed electron affinities of radicals (isolated molecules, 298.15 K, ±2 kJ/mol)

| radical | anion | electron affinity (kJ/mol) |
| --- | --- | --- |
| NC(=O)[C]1C2C=CC=CC12 | NC(=O)[C-]1C2C=CC=CC12 | 171 |
| [NH]C(=O)C1C2C=CC=CC21 | [NH-]C(=O)C1C2C=CC=CC21 | 289 |